## Conformers of COc1ccc([C@H]2CC[C@@H]2C2CCC2)cc1 (computed, gas phase, atoms numbered as in the SMILES, hydrogens last, from a machine-learned potential, ±0.1 kcal/mol)

conformer	shape	ΔE (kcal/mol)
1	C1-O2-C3-C4 179°; C5-C6-C7-C8 -51°; C9-C10-C11-C12 77°	0.00
2	C1-O2-C3-C4 -1°; C5-C6-C7-C8 127°; C9-C10-C11-C12 -56°	0.33
3	C1-O2-C3-C4 0°; C5-C6-C7-C8 131°; C9-C10-C11-C12 -52°	0.39
4	C1-O2-C3-C4 1°; C5-C6-C7-C8 -57°; C9-C10-C11-C12 -167°	0.88
5	C1-O2-C3-C4 -1°; C5-C6-C7-C8 -101°; C9-C10-C11-C12 71°	1.01